**Calculated conformers (isolated molecules, atoms numbered as in the SMILES, hydrogens last, ±0.1 kcal/mol)**

C=CO[C@@H](/C=C\C(C)C)SC

conformer: shape | energy above the lowest (kcal/mol)
- 1: C1-C2-O3-C4 -5°; C2-O3-C4-C5 79°; O3-C4-C5-C6 -152°; C5-C6-C7-C8 -110°; O3-C4-S10-C11 62° | 0.00
- 2: C1-C2-O3-C4 167°; C2-O3-C4-C5 -63°; O3-C4-C5-C6 -154°; C5-C6-C7-C8 122°; O3-C4-S10-C11 56° | 0.70
- 3: C1-C2-O3-C4 -178°; C2-O3-C4-C5 169°; O3-C4-C5-C6 25°; C5-C6-C7-C8 139°; O3-C4-S10-C11 -63° | 0.79
- 4: C1-C2-O3-C4 6°; C2-O3-C4-C5 159°; O3-C4-C5-C6 -132°; C5-C6-C7-C8 -129°; O3-C4-S10-C11 172° | 1.44
- 5: C1-C2-O3-C4 -170°; C2-O3-C4-C5 75°; O3-C4-C5-C6 -149°; C5-C6-C7-C8 128°; O3-C4-S10-C11 60° | 1.56

C=CO[C@@H](/C=C/C(C)C)c1ccc(F)cc1

- 1: C1-C2-O3-C4 4°; C2-O3-C4-C5 162°; O3-C4-C5-C6 128°; C5-C6-C7-C8 119°; O3-C4-C10-C11 -36° | 0.00
- 2: C1-C2-O3-C4 3°; C2-O3-C4-C5 164°; O3-C4-C5-C6 0°; C5-C6-C7-C8 120°; O3-C4-C10-C11 -41° | 0.55
- 3: C1-C2-O3-C4 3°; C2-O3-C4-C5 165°; O3-C4-C5-C6 2°; C5-C6-C7-C8 4°; O3-C4-C10-C11 142° | 0.76
- 4: C1-C2-O3-C4 0°; C2-O3-C4-C5 76°; O3-C4-C5-C6 -133°; C5-C6-C7-C8 120°; O3-C4-C10-C11 150° | 1.06
- 5: C1-C2-O3-C4 -6°; C2-O3-C4-C5 81°; O3-C4-C5-C6 9°; C5-C6-C7-C8 121°; O3-C4-C10-C11 128° | 1.11